**Enthalpies of isomers (calculated, gas phase, 298.15 K)**

C12H20F3N3O4S2 (±0.3 kcal/mol)

isomer: ΔH relative to the lowest isomer listed (kcal/mol)
CN(C)[C@@H]1C[C@@H](/C=N\O)S[C@@]1(C(F)(F)F)S(=O)(=O)NC1(CO)CC1: 3.1
CN(C)[C@@H]1C[C@H](/C=N/O)S[C@@]1(C(F)(F)F)S(=O)(=O)NC1(CO)CC1: 2.6
CN(C)[C@@H]1C[C@@H](/C=N\O)S[C@]1(C(F)(F)F)S(=O)(=O)NC1(CO)CC1: 2.4
CN(C)[C@@H]1C[C@@H](/C=N/O)S[C@]1(C(F)(F)F)S(=O)(=O)NC1(CO)CC1: 0.0

C9H9FO2S (±0.6 kcal/mol)

CS(=O)(=O)c1cccc(/C=C\F)c1: 20.8
CS(=O)(=O)/C=C/c1cccc(F)c1: 19.5
COC(=O)[C@@H]1Cc2sccc2[C@@H]1F: 1.8
CSc1cccc(OC(C)=O)c1F: 0.0

C9H14F2O2 (±0.2 kcal/mol)

O=C(O)[C@@H]1CCCC[C@@H](C(F)F)C1: 0.1
O=C(O)[C@@H]1CCCC[C@H](C(F)F)C1: 0.0

C11H17BF3NO5 (±0.3 kcal/mol)

O=C(CC(F)(F)F)OB(O)[C@@H]1NCOC[C@H]2COCC[C@@H]21: 2.0
O=C(CC(F)(F)F)OB(O)[C@@H]1NCOC[C@@H]2COCC[C@H]21: 1.6
O=C(CC(F)(F)F)OB(O)[C@@H]1NCOC[C@H]2COCC[C@H]21: 0.5
O=C(CC(F)(F)F)OB(O)[C@@H]1NCOC[C@@H]2COCC[C@@H]21: 0.0